## Calculated conformers (gas phase, atoms numbered as in the SMILES, hydrogens last, ±0.1 kcal/mol)

### O=C(O)CSSCCO

conformer	shape	relative energy (kcal/mol)
1	O1-C2-O3-H10 -1°; O1-C2-C4-S5 88°; C2-C4-S5-S6 -112°; C4-S5-S6-C7 80°; S5-S6-C7-C8 -108°; hydrogen bond O9-H···O1 1.91 Å	0.00
2	O1-C2-O3-H10 0°; O1-C2-C4-S5 5°; C2-C4-S5-S6 -79°; C4-S5-S6-C7 94°; S5-S6-C7-C8 66°	0.36
3	O1-C2-O3-H10 -2°; O1-C2-C4-S5 76°; C2-C4-S5-S6 53°; C4-S5-S6-C7 90°; S5-S6-C7-C8 -64°	0.55
4	O1-C2-O3-H10 2°; O1-C2-C4-S5 -112°; C2-C4-S5-S6 44°; C4-S5-S6-C7 76°; S5-S6-C7-C8 65°	1.36
5	O1-C2-O3-H10 -178°; O1-C2-C4-S5 93°; C2-C4-S5-S6 61°; C4-S5-S6-C7 79°; S5-S6-C7-C8 -113°; hydrogen bond O3-H···O9 1.88 Å	2.48

### O=C(O)CSSCO

conformer	shape	relative energy (kcal/mol)
1	O1-C2-O3-H9 1°; O1-C2-C4-S5 -77°; C2-C4-S5-S6 97°; C4-S5-S6-C7 -85°; S5-S6-C7-O8 93°; hydrogen bond O8-H···O1 1.86 Å	0.00
2	O1-C2-O3-H9 0°; O1-C2-C4-S5 -3°; C2-C4-S5-S6 82°; C4-S5-S6-C7 -83°; S5-S6-C7-O8 -41°; hydrogen bond O8-H···O1 2.12 Å	1.53
3	O1-C2-O3-H9 0°; O1-C2-C4-S5 -130°; C2-C4-S5-S6 69°; C4-S5-S6-C7 -104°; S5-S6-C7-O8 63°	3.40
4	O1-C2-O3-H9 -179°; O1-C2-C4-S5 115°; C2-C4-S5-S6 117°; C4-S5-S6-C7 -87°; S5-S6-C7-O8 71°; hydrogen bond O3-H···O8 1.81 Å	3.83
5	O1-C2-O3-H9 0°; O1-C2-C4-S5 3°; C2-C4-S5-S6 174°; C4-S5-S6-C7 82°; S5-S6-C7-O8 -73°	4.29

### O=CCSSCCF

conformer	shape	relative energy (kcal/mol)
1	O1-C2-C3-S4 113°; C2-C3-S4-S5 -71°; C3-S4-S5-C6 92°; S4-S5-C6-C7 69°; S5-C6-C7-F8 -179°	0.00
2	O1-C2-C3-S4 126°; C2-C3-S4-S5 -59°; C3-S4-S5-C6 -84°; S4-S5-C6-C7 -72°; S5-C6-C7-F8 178°	0.20
3	O1-C2-C3-S4 -120°; C2-C3-S4-S5 58°; C3-S4-S5-C6 89°; S4-S5-C6-C7 -84°; S5-C6-C7-F8 74°	0.35
4	O1-C2-C3-S4 -124°; C2-C3-S4-S5 -77°; C3-S4-S5-C6 -94°; S4-S5-C6-C7 55°; S5-C6-C7-F8 58°	0.89
5	O1-C2-C3-S4 127°; C2-C3-S4-S5 76°; C3-S4-S5-C6 87°; S4-S5-C6-C7 71°; S5-C6-C7-F8 -178°	1.01